Computed proton affinities (isolated molecules, 298.15 K, ±2 kJ/mol):

**C#CC1CC(C#N)CS1**

ion formed,atom,proton affinity (kJ/mol)
C#CC1CC(C#N)C[SH+]1,S,805
C#CC1CC(C#[NH+])CS1,N,799

**CSc1ccncc1O**

ion formed,atom,proton affinity (kJ/mol)
CSc1cc[nH+]cc1O,N,952
C[SH+]c1ccncc1O,S,819
CSc1ccncc1[OH2+],O,753

**CN=C(CC(C)C)OC**

ion formed,atom,proton affinity (kJ/mol)
C[NH+]=C(CC(C)C)OC,N,974

**C#CCOC(=O)c1cccc(C2CC2)c1**

ion formed,atom,proton affinity (kJ/mol)
C#CCOC(=[OH+])c1cccc(C2CC2)c1,O,855

**COC(=O)CNC(=O)CBr**

ion formed,atom,proton affinity (kJ/mol)
COC(=O)CNC(=[OH+])CBr,O,876

**CC(=O)OC1COC(=O)C1**

ion formed,atom,proton affinity (kJ/mol)
CC(=O)OC1COC(=[OH+])C1,O,848
CC(=[OH+])OC1COC(=O)C1,O,794
CC(=O)[OH+]C1COC(=O)C1,O,717

**CP(C)NC(N)=S**

ion formed,atom,proton affinity (kJ/mol)
C[PH+](C)NC(N)=S,P,939
CP(C)NC(N)=[SH+],S,924

**CC(=O)OC1CCN(C#N)CC1**

ion formed,atom,proton affinity (kJ/mol)
CC(=O)OC1CCN(C#[NH+])CC1,N,866
CC(=O)OC1CC[NH+](C#N)CC1,N,833
CC(=[OH+])OC1CCN(C#N)CC1,O,811

**NCc1ccc(S)nc1**

ion formed,atom,proton affinity (kJ/mol)
NCc1ccc(S)[nH+]c1,N,943
[NH3+]Cc1ccc(S)nc1,N,904
NCc1ccc([SH2+])nc1,S,799

**CC(C)N1CC(C(N)=O)CC1=O**

ion formed,atom,proton affinity (kJ/mol)
CC(C)N1CC(C(N)=O)CC1=[OH+],O,932
CC(C)N1CC(C(N)=[OH+])CC1=O,O,890

**CC(=O)Oc1nc([N+](=O)[O-])c[nH]1**

ion formed,atom,proton affinity (kJ/mol)
CC(=O)Oc1[nH]cc([N+](=O)[O-])[nH+]1,N,890

**CCCC=NCC**

ion formed,atom,proton affinity (kJ/mol)
CCCC=[NH+]CC,N,953